## Vibrations (calculated, isolated molecules, harmonic)

### NCCC(=O)[C@@H](O)c1ccc(N)cc1, C10H14N2O2

Vibrational wavenumbers, cm⁻¹: 31, 40, 44, 68, 139, 152, 185, 216, 280, 285, 309, 323, 363, 392, 407, 416, 456, 485, 498, 561, 590, 629, 647, 689, 742, 781, 825, 831, 849, 870, 885, 909, 939, 954, 974, 1032, 1046, 1078, 1095, 1121, 1142, 1154, 1194, 1200, 1220, 1234, 1264, 1306, 1319, 1353, 1354, 1371, 1400, 1426, 1437, 1444, 1473, 1508, 1558, 1636, 1657, 1660, 1675, 1755, 2989, 3017, 3042, 3087, 3094, 3165, 3172, 3182, 3194, 3514, 3569, 3598, 3671, 3695
Zero-point energy: 6.377 eV
Entropy at 298.15 K (vibrations below 60 cm^-1 counted as 60): 492.3 J/(mol K)
Rotational constants (GHz): 1.299, 0.359, 0.320

### CCc1nc(C#N)co1, C6H6N2O

Vibrational wavenumbers, cm⁻¹: 40, 116, 146, 190, 222, 342, 386, 486, 545, 557, 659, 696, 746, 797, 803, 944, 986, 1005, 1091, 1109, 1157, 1221, 1279, 1295, 1343, 1380, 1420, 1486, 1509, 1515, 1606, 1636, 2297, 3052, 3065, 3122, 3136, 3142, 3305
Zero-point energy: 3.089 eV
Entropy at 298.15 K (vibrations below 60 cm^-1 counted as 60): 375.1 J/(mol K)
Rotational constants (GHz): 5.374, 0.905, 0.822

### O=S(=O)(N[C@@H]1CCC[C@@H](O)[C@@]1(S)NO)C1CCCCC1, C12H24N2O4S2

Vibrational wavenumbers, cm⁻¹: 26, 45, 51, 81, 110, 119, 151, 167, 189, 199, 212, 231, 235, 243, 254, 291, 301, 310, 323, 344, 359, 374, 390, 417, 428, 438, 466, 472, 495, 512, 519, 549, 594, 604, 616, 657, 690, 726, 782, 805, 823, 843, 851, 864, 872, 891, 902, 911, 915, 933, 943, 973, 986, 1024, 1030, 1036, 1053, 1070, 1073, 1096, 1104, 1122, 1131, 1141, 1153, 1161, 1166, 1178, 1205, 1209, 1244, 1248, 1283, 1290, 1301, 1305, 1310, 1317, 1330, 1341, 1359, 1364, 1369, 1377, 1379, 1388, 1389, 1390, 1395, 1396, 1430, 1459, 1469, 1488, 1490, 1492, 1494, 1496, 1501, 1505, 1514, 1539, 2738, 2990, 3020, 3023, 3028, 3031, 3040, 3042, 3050, 3053, 3054, 3081, 3082, 3083, 3086, 3093, 3095, 3099, 3106, 3108, 3496, 3531, 3603, 3688
Zero-point energy: 10.248 eV
Entropy at 298.15 K (vibrations below 60 cm^-1 counted as 60): 596.3 J/(mol K)
Rotational constants (GHz): 0.538, 0.180, 0.164

### CC(C)c1cc(N(C)CCCO)nc2sc(P(C)C)nc12, C15H24N3OPS

Vibrational wavenumbers, cm⁻¹: 9, 26, 39, 58, 65, 84, 95, 103, 110, 139, 160, 172, 179, 184, 202, 208, 214, 226, 236, 250, 256, 268, 275, 290, 312, 323, 366, 389, 418, 423, 458, 488, 507, 553, 582, 590, 625, 630, 671, 686, 694, 700, 735, 770, 781, 809, 831, 854, 858, 863, 887, 890, 922, 938, 945, 970, 971, 978, 1010, 1027, 1075, 1098, 1103, 1110, 1139, 1146, 1162, 1188, 1214, 1222, 1264, 1277, 1288, 1316, 1319, 1328, 1331, 1350, 1352, 1382, 1387, 1398, 1402, 1416, 1417, 1445, 1460, 1461, 1465, 1472, 1473, 1476, 1481, 1486, 1490, 1492, 1505, 1506, 1508, 1510, 1520, 1523, 1549, 1590, 1633, 3004, 3004, 3023, 3028, 3031, 3035, 3037, 3038, 3042, 3078, 3082, 3093, 3109, 3112, 3124, 3127, 3128, 3129, 3130, 3131, 3138, 3142, 3212, 3641
Zero-point energy: 10.269 eV
Entropy at 298.15 K (vibrations below 60 cm^-1 counted as 60): 672.7 J/(mol K)
Rotational constants (GHz): 0.390, 0.168, 0.126